# Cube of single atoms of Br and K, K9Br9, computed

Start (Å):
K (3.24, 0.04, 0.08); Br (6.29, -0.10, -0.02); K (6.73, 2.80, 0.09); Br (6.69, 5.93, -0.05); K (4.12, 6.60, 0.04); Br (1.10, 6.64, -0.11); K (-0.01, 4.46, 0.01); Br (0.01, 0.01, 4.85); K (4.49, 0.02, 6.77); Br (6.58, 1.10, 6.73); K (6.55, 4.15, 6.65); Br (5.93, 6.53, 6.62); K (2.80, 6.69, 6.71); Br (0.01, 6.31, 6.81); K (-0.03, 3.16, 6.59); Br (6.61, 0.07, 3.26); K (6.68, 6.45, 3.41); Br (0.00, 6.60, 3.32)

Relaxed: K9Br9
Energy released: 13.7 eV, ±2%

Relaxed positions (Å):
K 2.61 1.03 1.72
Br 3.85 3.47 0.10
K 6.68 4.14 1.42
Br 6.21 7.06 0.14
K 3.27 6.42 -0.50
Br 2.33 7.40 2.38
K 0.36 5.88 4.38
Br 2.17 -1.04 3.99
K 4.99 -0.82 5.13
Br 4.38 0.87 7.59
K 5.46 3.52 6.37
Br 6.39 5.67 4.22
K 3.49 4.48 3.21
Br 2.52 4.72 6.28
K 1.77 1.56 5.83
Br 5.35 1.84 3.48
K 5.36 8.23 2.86
Br 0.60 3.04 3.15

# Snake of single atoms of N, N12

Start (Å):
N (-0.03, 0.01, -0.03); N (0.75, 1.05, -0.06); N (1.79, 1.69, 0.12); N (2.65, 0.86, -0.06); N (3.47, -0.23, -0.07); N (4.08, -1.26, 0.10); N (5.15, -1.67, -0.03); N (6.14, -0.63, 0.05); N (6.78, 0.37, 0.02); N (7.55, 1.32, 0.12); N (8.72, 1.51, 0.01); N (9.47, 0.63, 0.05)

Relaxed: N6 and 3 N2
Energy released: 21.6 eV, ±2%

Relaxed positions (Å):
N (-0.64, -1.13, 1.44); N (0.13, -0.44, 0.98); N (0.86, 0.43, 0.46); N (3.69, 1.46, -0.60); N (2.92, 0.77, -0.13); N (2.20, -0.09, 0.40); N (5.49, -1.09, 0.43); N (6.40, -1.68, 0.63); N (7.11, 1.62, -0.98); N (7.07, 2.60, -0.48); N (10.47, 1.09, -0.86); N (10.84, 0.07, -1.06)

Heated to 2200 K, 1.5 ps at each temperature: 6 N2 (nitrogen)

# Spider of single atoms of Be and O, Be23O16

Start (Å):
Be 1.51 0.08 0.07
Be 1.03 1.22 0.08
Be -0.32 1.26 0.07
Be -1.23 0.62 -0.04
Be -1.20 -0.65 0.03
Be -0.29 -1.45 0.03
Be 0.94 -1.20 0.01
O 2.61 1.15 0.71
O 3.80 1.58 1.33
O 4.63 2.10 0.18
O 5.54 2.31 -1.01
Be 1.01 2.61 0.67
Be 1.55 3.76 1.24
Be 1.81 4.63 0.20
Be 2.30 5.46 -1.00
O -1.01 2.69 0.59
O -1.59 3.71 1.11
O -1.89 4.60 0.06
O -2.29 5.37 -1.05
Be -2.53 1.03 0.68
Be -3.80 1.65 1.17
Be -4.60 1.84 0.13
Be -5.53 2.13 -0.98
O -2.63 -1.19 0.69
O -3.76 -1.50 1.18
O -4.67 -1.91 0.10
O -5.41 -2.27 -1.05
Be -1.02 -2.64 0.71
Be -1.49 -3.67 1.16
Be -1.92 -4.67 0.06
Be -2.28 -5.59 -1.00
O 1.04 -2.66 0.70
O 1.54 -3.74 1.15
O 1.89 -4.57 0.14
O 2.39 -5.34 -1.00
Be 2.55 -1.13 0.62
Be 3.77 -1.43 1.10
Be 4.54 -1.93 0.03
Be 5.64 -2.18 -1.03

Relaxed: Be23O8 and 4 O2
Energy released: 144.8 eV, ±2%

Relaxed positions (Å):
Be (4.11, 0.66, 0.38); Be (3.13, 3.30, 0.34); Be (-1.06, 2.94, 1.45); Be (-1.44, 0.93, 0.59); Be (-2.78, -0.57, 1.55); Be (-0.14, -0.75, 0.01); Be (2.41, -1.15, 0.19); O (3.46, 1.93, 0.38); O (5.41, -0.10, 0.43); O (4.62, 1.12, -2.65); O (4.05, 2.08, -3.10); Be (1.00, 4.71, 0.87); Be (3.16, 5.33, 1.10); Be (2.52, 5.07, -0.78); Be (1.96, 6.62, 0.27); O (-0.16, 4.00, 1.31); O (-4.80, 1.64, 0.36); O (-2.67, 4.73, -0.86); O (-1.92, 5.61, -1.18); Be (-2.48, 1.49, 2.17); Be (-4.45, 1.82, 1.73); Be (-3.60, 1.03, -0.14); Be (-2.15, -0.47, -0.49); O (-3.34, -1.91, 1.89); O (-4.02, -4.65, 1.79); O (-6.50, -3.38, -0.93); O (-6.33, -3.97, -1.97); Be (-3.01, -2.26, 0.30); Be (-3.77, -3.29, 2.14); Be (-3.63, -4.44, 0.41); Be (-3.25, -5.19, -1.66); O (1.12, -1.44, -0.66); O (1.03, -1.35, 0.90); O (0.03, -4.42, 0.29); O (1.15, -4.58, -0.12); Be (4.50, -1.39, 0.31); Be (6.45, -1.12, 0.47); Be (5.95, -3.19, 0.37); Be (6.10, -5.29, 0.35)

Heated to 2200 K, 1.5 ps at each temperature: Be23O10 and 3 O2 (oxygen)

# Star of single atoms of S and Zn, Zn10S11

Start (Å):
S 0.05 6.91 -0.00
Zn -0.64 4.89 -0.00
S -1.29 3.15 0.06
Zn -1.89 1.25 -0.02
S -2.54 -0.60 0.04
Zn -3.03 -2.47 0.06
S -3.56 -4.44 0.12
Zn -1.78 -3.85 -0.04
S -0.17 -2.73 -0.01
Zn 1.45 -1.59 -0.01
S 3.12 -0.53 0.08
Zn 4.52 0.62 0.02
S 6.19 1.88 -0.03
Zn 3.01 2.10 -0.05
S 0.96 2.15 0.03
Zn -2.97 2.15 0.12
S -4.89 2.07 -0.00
Zn -4.64 0.82 -0.08
S 1.96 -3.91 0.06
Zn 3.44 -5.09 -0.02
S 2.99 -2.49 0.04

Relaxed: Zn10S11
Energy released: 6877 kJ/mol, ±2%

Relaxed positions (Å):
S 1.12 5.68 -0.88
Zn 0.08 3.88 -0.29
S -0.75 3.44 1.89
Zn -0.37 1.23 1.06
S -1.92 -0.59 1.29
Zn -1.37 -1.95 -0.46
S -2.25 -3.93 -0.90
Zn -0.30 -4.66 -0.52
S 0.80 -1.45 -1.31
Zn 1.44 -1.59 0.92
S 1.62 0.36 2.07
Zn 2.97 1.07 0.51
S 3.56 1.32 -1.52
Zn 1.40 0.86 -1.74
S -0.52 1.88 -1.24
Zn -2.77 3.33 1.16
S -4.61 2.53 0.38
Zn -3.48 0.71 0.56
S 1.86 -4.84 -0.17
Zn 2.12 -3.27 -2.04
S 1.64 -3.71 1.61

# Table of single atoms of Be and O, Be12O10

Start (Å):
Be -3.63 -2.49 0.06
Be -1.83 -2.40 0.03
O -0.12 -2.38 0.07
O 1.47 -2.49 0.03
Be 3.27 -2.50 -0.01
O 3.67 -1.04 0.01
O 3.56 0.73 -0.01
O 3.68 2.51 0.02
Be 1.85 2.38 -0.05
Be 0.19 2.41 -0.10
Be -1.63 2.52 0.05
O -3.38 2.37 -0.04
Be -3.70 1.09 0.05
Be -3.62 -0.65 0.02
Be -3.63 -2.42 -1.79
Be -3.66 -2.41 -3.59
Be -3.65 2.41 -1.83
O -3.63 2.52 -3.65
Be 3.61 -2.43 -1.82
O 3.74 -2.43 -3.79
O 3.61 2.42 -1.80
O 3.65 2.40 -3.71

Relaxed: Be12O8 and O2
Energy released: 895 kcal/mol, ±2%

Relaxed positions (Å):
Be (-3.29, -2.24, -0.42); Be (-1.75, -2.14, 1.09); O (-0.63, -1.91, 2.21); O (-0.41, -3.02, 1.11); Be (0.69, -1.93, 1.36); O (1.87, -1.25, 0.94); O (4.86, 2.78, -0.94); O (5.12, 1.97, -2.00); Be (3.64, 1.93, -1.46); Be (1.59, 1.38, -1.62); Be (-0.42, 0.96, -1.76); O (-1.86, 0.69, -1.85); Be (-2.47, -0.38, -0.82); Be (-3.51, -0.90, 0.89); Be (-4.66, -0.74, -0.81); Be (-5.15, 0.59, -2.33); Be (-3.06, 1.19, -2.59); O (-4.34, 1.47, -3.13); Be (2.43, -0.26, 0.12); O (2.78, 0.82, -0.81); O (4.67, 0.78, -4.80); O (3.72, 0.31, -4.24)

# Table of single atoms of Br and K, K18Br4

Start (Å):
K -7.28 -4.89 0.06
K -3.78 -4.85 -0.02
K -0.30 -4.81 0.03
K 3.15 -4.80 -0.03
K 6.72 -4.93 -0.02
K 7.41 -2.16 0.04
K 7.40 1.50 -0.01
K 7.27 4.90 0.01
K 3.86 4.85 -0.09
K 0.30 4.93 0.22
K -3.15 4.87 0.01
K -6.56 4.91 -0.06
K -7.26 2.13 -0.09
K -7.36 -1.31 -0.05
Br -7.39 -4.87 -3.71
Br -7.33 -4.96 -7.37
K -7.26 5.07 -3.69
K -7.28 4.97 -7.45
Br 7.39 -4.90 -3.71
Br 7.35 -4.77 -7.37
K 7.45 4.86 -3.74
K 7.36 4.81 -7.35

Relaxed: K18Br4
Energy released: 471 kcal/mol, ±2%

Relaxed positions (Å):
K (-3.29, -1.75, -1.43); K (-0.39, -4.75, -3.01); K (0.27, -8.68, -1.01); K (1.05, -4.73, 1.10); K (3.68, -5.75, -2.19); K (3.06, -1.55, -1.18); K (3.44, 2.56, 1.51); K (4.05, 6.47, -0.56); K (1.12, 6.96, -3.71); K (-0.27, 5.15, 0.17); K (-1.20, 3.22, -4.27); K (-3.50, 6.75, -2.50); K (-4.38, 2.55, -1.14); K (-0.36, 0.87, 0.00); Br (-0.20, -2.37, -0.67); Br (-2.44, -2.74, -4.33); K (-5.33, 4.07, -5.52); K (-4.10, -0.15, -5.21); Br (3.98, -4.08, 0.39); Br (2.38, -3.36, -3.78); K (2.89, 2.82, -2.92); K (0.25, -0.97, -4.17)

Heated to 2200 K, 1.5 ps at each temperature: K16Br4 and 2 K